## Conformers, calculated (isolated molecules, atoms numbered as in the SMILES, hydrogens last, ±0.4 kJ/mol)

### NCCC(=O)/C=C\c1ccc(F)cc1

conformer  shape                                                                                      ΔE (kJ/mol)
1          H15-N1-C2-C3 74°; N1-C2-C3-C4 -67°; C2-C3-C4-O5 -5°; C3-C4-C6-C7 179°; C6-C7-C8-C9 -1°     0.0
2          H15-N1-C2-C3 167°; N1-C2-C3-C4 63°; C2-C3-C4-O5 16°; C3-C4-C6-C7 -20°; C6-C7-C8-C9 122°    5.1
3          H15-N1-C2-C3 57°; N1-C2-C3-C4 -68°; C2-C3-C4-O5 13°; C3-C4-C6-C7 62°; C6-C7-C8-C9 34°      5.2
4          H15-N1-C2-C3 175°; N1-C2-C3-C4 -179°; C2-C3-C4-O5 30°; C3-C4-C6-C7 54°; C6-C7-C8-C9 37°    6.2
5          H15-N1-C2-C3 -63°; N1-C2-C3-C4 -52°; C2-C3-C4-O5 132°; C3-C4-C6-C7 -51°; C6-C7-C8-C9 -45°  7.5

### C[C@@H]1CCN[C@@H](CCOCOc2cncs2)[C@@H]1Cl

conformer  shape                                                                                                                                                    ΔE (kJ/mol)
1          N5-C6-C7-C8 -55°; C6-C7-C8-O9 -60°; C7-C8-O9-C10 168°; C8-O9-C10-O11 -67°; O9-C10-O11-C12 -68°; C1 on C2 equatorial; C7 on C6 axial; Cl18 on C17 axial   0.0
2          N5-C6-C7-C8 -169°; C6-C7-C8-O9 -88°; C7-C8-O9-C10 175°; C8-O9-C10-O11 -75°; O9-C10-O11-C12 -71°; C1 on C2 equatorial; C7 on C6 axial; Cl18 on C17 axial  1.4
3          N5-C6-C7-C8 -63°; C6-C7-C8-O9 -65°; C7-C8-O9-C10 172°; C8-O9-C10-O11 71°; O9-C10-O11-C12 -177°; C1 on C2 equatorial; C7 on C6 axial; Cl18 on C17 axial   9.7
4          N5-C6-C7-C8 -67°; C6-C7-C8-O9 -56°; C7-C8-O9-C10 -80°; C8-O9-C10-O11 76°; O9-C10-O11-C12 67°; C1 on C2 equatorial; C7 on C6 axial; Cl18 on C17 axial     13.0
5          N5-C6-C7-C8 -51°; C6-C7-C8-O9 -60°; C7-C8-O9-C10 115°; C8-O9-C10-O11 80°; O9-C10-O11-C12 -94°; C1 on C2 equatorial; C7 on C6 axial; Cl18 on C17 axial    14.2

### C[C@@H]1CCN[C@@H](CCOCOc2cncs2)[C@H]1Cl

conformer  shape                                                                                                                                                     ΔE (kJ/mol)
1          N5-C6-C7-C8 176°; C6-C7-C8-O9 56°; C7-C8-O9-C10 172°; C8-O9-C10-O11 63°; O9-C10-O11-C12 66°; C1 on C2 axial; C7 on C6 equatorial; Cl18 on C17 axial       0.0
2          N5-C6-C7-C8 178°; C6-C7-C8-O9 52°; C7-C8-O9-C10 78°; C8-O9-C10-O11 67°; O9-C10-O11-C12 70°; C1 on C2 axial; C7 on C6 equatorial; Cl18 on C17 axial        13.0
3          N5-C6-C7-C8 -178°; C6-C7-C8-O9 176°; C7-C8-O9-C10 89°; C8-O9-C10-O11 71°; O9-C10-O11-C12 69°; C1 on C2 axial; C7 on C6 equatorial; Cl18 on C17 axial      18.5
4          N5-C6-C7-C8 -63°; C6-C7-C8-O9 -174°; C7-C8-O9-C10 -176°; C8-O9-C10-O11 -71°; O9-C10-O11-C12 179°; C1 on C2 axial; C7 on C6 equatorial; Cl18 on C17 axial  20.8
5          N5-C6-C7-C8 -162°; C6-C7-C8-O9 -71°; C7-C8-O9-C10 180°; C8-O9-C10-O11 66°; O9-C10-O11-C12 64°; C1 on C2 axial; C7 on C6 equatorial; Cl18 on C17 axial     21.5